**Conformers of O[C@@H]([C@@H]1CNC[C@@H]2CCCO[C@@H]21)[C@H]1Cc2ccccc2N1 (calculated, gas phase, atoms numbered as in the SMILES, hydrogens last, ±0.4 kJ/mol)**

conformer: shape | relative energy (kJ/mol)
1: H22-O1-C2-C3 -168°; O1-C2-C3-C4 -62°; O1-C2-C13-C14 -61°; C2 on C3 equatorial; C8 on C7 equatorial; O11 on C12 axial; C6 on C7 axial; C3 on C12 equatorial | 0.00
2: H22-O1-C2-C3 52°; O1-C2-C3-C4 46°; O1-C2-C13-C14 -58°; C2 on C3 equatorial; C8 on C7 equatorial; O11 on C12 axial; C6 on C7 axial; C3 on C12 equatorial; hydrogen bond O1-H···O11 1.97 Å | 14.61
3: H22-O1-C2-C3 74°; O1-C2-C3-C4 -64°; O1-C2-C13-C14 -64°; C2 on C3 equatorial; C8 on C7 equatorial; O11 on C12 axial; C6 on C7 axial; C3 on C12 equatorial | 21.89
4: H22-O1-C2-C3 -169°; O1-C2-C3-C4 -62°; O1-C2-C13-C14 -61° | 25.12